**Electron affinities of radicals, computed (isolated molecules, 298.15 K, machine-learned potential, ±3 kJ/mol)**

radical	anion	electron affinity (kJ/mol)
CC12CCCCCC1CCCC2(C[O])NO	CC12CCCCCC1CCCC2(C[O-])NO	255
CC12CCCCCC1CCCC2(CO)[N]O	CC12CCCCCC1CCCC2(CO)[N-]O	111
[C]#Cc1cc2cccc(C(=O)OC)c2[nH]1	[C-]#Cc1cc2cccc(C(=O)OC)c2[nH]1	313
C#CC1=Cc2cccc(C(=O)OC)c2[N]1	C#Cc1cc2cccc(C(=O)OC)c2[n-]1	291
[NH]c1ncc(C(F)(F)F)cn1	[NH-]c1ncc(C(F)(F)F)cn1	299